## Effects of one substituent (calculated, gas phase)

### Length of the C-C bond

{"substituent": "silyl", "molecule": "O=C(C[SiH3])Oc1ccccc1", "length_of_the_c_c_bond_angstrom": 1.492}
{"substituent": "dihydroxyboryl", "molecule": "O=C(CB(O)O)Oc1ccccc1", "length_of_the_c_c_bond_angstrom": 1.495}
{"substituent": "methylthio", "molecule": "CSCC(=O)Oc1ccccc1", "length_of_the_c_c_bond_angstrom": 1.500}
{"substituent": "hydroxymethyl", "molecule": "O=C(CCO)Oc1ccccc1", "length_of_the_c_c_bond_angstrom": 1.503}
{"substituent": "formyl", "molecule": "O=CCC(=O)Oc1ccccc1", "length_of_the_c_c_bond_angstrom": 1.503}
{"substituent": "aminomethyl", "molecule": "NCCC(=O)Oc1ccccc1", "length_of_the_c_c_bond_angstrom": 1.503}
{"substituent": "methyl", "molecule": "CCC(=O)Oc1ccccc1", "length_of_the_c_c_bond_angstrom": 1.503}
{"substituent": "allyl", "molecule": "C=CCCC(=O)Oc1ccccc1", "length_of_the_c_c_bond_angstrom": 1.504}
{"substituent": "difluoromethyl", "molecule": "O=C(CC(F)F)Oc1ccccc1", "length_of_the_c_c_bond_angstrom": 1.505}
{"substituent": "cyclopropyl", "molecule": "O=C(CC1CC1)Oc1ccccc1", "length_of_the_c_c_bond_angstrom": 1.506}
{"substituent": "phenyl", "molecule": "O=C(Cc1ccccc1)Oc1ccccc1", "length_of_the_c_c_bond_angstrom": 1.507}
{"substituent": "vinyl", "molecule": "C=CCC(=O)Oc1ccccc1", "length_of_the_c_c_bond_angstrom": 1.508}
{"substituent": "4-chlorophenyl", "molecule": "O=C(Cc1ccc(Cl)cc1)Oc1ccccc1", "length_of_the_c_c_bond_angstrom": 1.509}
{"substituent": "4-pyridyl", "molecule": "O=C(Cc1ccncc1)Oc1ccccc1", "length_of_the_c_c_bond_angstrom": 1.510}
{"substituent": "4-cyanophenyl", "molecule": "N#Cc1ccc(CC(=O)Oc2ccccc2)cc1", "length_of_the_c_c_bond_angstrom": 1.510}
{"substituent": "2-furyl", "molecule": "O=C(Cc1ccco1)Oc1ccccc1", "length_of_the_c_c_bond_angstrom": 1.513}
{"substituent": "ethynyl", "molecule": "C#CCC(=O)Oc1ccccc1", "length_of_the_c_c_bond_angstrom": 1.514}
{"substituent": "amino", "molecule": "NCC(=O)Oc1ccccc1", "length_of_the_c_c_bond_angstrom": 1.515}
{"substituent": "trifluoromethoxy", "molecule": "O=C(COC(F)(F)F)Oc1ccccc1", "length_of_the_c_c_bond_angstrom": 1.515}
{"substituent": "cyano", "molecule": "N#CCC(=O)Oc1ccccc1", "length_of_the_c_c_bond_angstrom": 1.518}

### Length of the C=N bond

{"substituent": "methoxycarbonyl", "molecule": "COC(=O)CC(=N)OCCCl", "length_of_the_c_n_bond_angstrom": 1.262}
{"substituent": "carbamoyl", "molecule": "N=C(CC(N)=O)OCCCl", "length_of_the_c_n_bond_angstrom": 1.267}
{"substituent": "ethyl", "molecule": "CCCC(=N)OCCCl", "length_of_the_c_n_bond_angstrom": 1.270}
{"substituent": "H", "molecule": "CC(=N)OCCCl", "length_of_the_c_n_bond_angstrom": 1.270}
{"substituent": "methyl", "molecule": "CCC(=N)OCCCl", "length_of_the_c_n_bond_angstrom": 1.271}
{"substituent": "cyclobutyl", "molecule": "N=C(CC1CCC1)OCCCl", "length_of_the_c_n_bond_angstrom": 1.271}
{"substituent": "trimethylsilyl", "molecule": "C[Si](C)(C)CC(=N)OCCCl", "length_of_the_c_n_bond_angstrom": 1.272}

### Length of the C=O bond

{"substituent": "fluoro", "molecule": "O=C(NCF)c1cccc(S)c1", "length_of_the_c_o_bond_angstrom": 1.214}
{"substituent": "bromo", "molecule": "O=C(NCBr)c1cccc(S)c1", "length_of_the_c_o_bond_angstrom": 1.215}
{"substituent": "chloro", "molecule": "O=C(NCCl)c1cccc(S)c1", "length_of_the_c_o_bond_angstrom": 1.215}
{"substituent": "trifluoromethyl", "molecule": "O=C(NCC(F)(F)F)c1cccc(S)c1", "length_of_the_c_o_bond_angstrom": 1.217}
{"substituent": "mercapto", "molecule": "O=C(NCS)c1cccc(S)c1", "length_of_the_c_o_bond_angstrom": 1.220}
{"substituent": "dimethylamino", "molecule": "CN(C)CNC(=O)c1cccc(S)c1", "length_of_the_c_o_bond_angstrom": 1.220}
{"substituent": "methylthio", "molecule": "CSCNC(=O)c1cccc(S)c1", "length_of_the_c_o_bond_angstrom": 1.220}
{"substituent": "H", "molecule": "CNC(=O)c1cccc(S)c1", "length_of_the_c_o_bond_angstrom": 1.220}
{"substituent": "tert-butyl", "molecule": "CC(C)(C)CNC(=O)c1cccc(S)c1", "length_of_the_c_o_bond_angstrom": 1.221}
{"substituent": "ethyl", "molecule": "CCCNC(=O)c1cccc(S)c1", "length_of_the_c_o_bond_angstrom": 1.221}
{"substituent": "cyclopropyl", "molecule": "O=C(NCC1CC1)c1cccc(S)c1", "length_of_the_c_o_bond_angstrom": 1.221}
{"substituent": "isopropyl", "molecule": "CC(C)CNC(=O)c1cccc(S)c1", "length_of_the_c_o_bond_angstrom": 1.221}
{"substituent": "benzyl", "molecule": "O=C(NCCc1ccccc1)c1cccc(S)c1", "length_of_the_c_o_bond_angstrom": 1.221}
{"substituent": "carboxy", "molecule": "O=C(O)CNC(=O)c1cccc(S)c1", "length_of_the_c_o_bond_angstrom": 1.221}
{"substituent": "acetamido", "molecule": "CC(=O)NCNC(=O)c1cccc(S)c1", "length_of_the_c_o_bond_angstrom": 1.222}
{"substituent": "acetyl", "molecule": "CC(=O)CNC(=O)c1cccc(S)c1", "length_of_the_c_o_bond_angstrom": 1.222}
{"substituent": "aminomethyl", "molecule": "NCCNC(=O)c1cccc(S)c1", "length_of_the_c_o_bond_angstrom": 1.223}
{"substituent": "hydroxy", "molecule": "O=C(NCO)c1cccc(S)c1", "length_of_the_c_o_bond_angstrom": 1.223}
{"substituent": "carbamoyl", "molecule": "NC(=O)CNC(=O)c1cccc(S)c1", "length_of_the_c_o_bond_angstrom": 1.227}
{"substituent": "hydroxymethyl", "molecule": "O=C(NCCO)c1cccc(S)c1", "length_of_the_c_o_bond_angstrom": 1.227}